## Calculated geometry and vibrations of NC[C@@H]1CCN(F)C1, C5H11FN2 (gas phase, Å, at the energy minimum)

19
C5H11FN2
N -0.6900 2.4279 0.5060
C -0.4551 1.4402 -0.5442
C 0.4375 0.3268 -0.0243
C 0.6106 -0.8200 -1.0426
C -0.0659 -2.0200 -0.3716
N 0.0297 -1.8032 1.0725
F 1.4526 -1.9607 1.3229
C -0.1695 -0.3597 1.2146
H 0.1755 2.8961 0.7419
H -1.3292 3.1434 0.1889
H -0.0150 1.8612 -1.4556
H -1.4220 1.0126 -0.8230
H 1.4113 0.7483 0.2292
H 1.6624 -1.0297 -1.2186
H 0.1502 -0.5840 -2.0020
H -1.1361 -2.0473 -0.5832
H 0.3617 -2.9859 -0.6210
H 0.2414 -0.0363 2.1643
H -1.2501 -0.2095 1.2459

Harmonic vibrations (cm^-1): 43, 137, 180, 217, 247, 357, 414, 443, 462, 677, 716, 803, 828, 847, 865, 916, 946, 954, 1002, 1030, 1059, 1087, 1112, 1141, 1188, 1244, 1259, 1264, 1306, 1316, 1328, 1346, 1363, 1384, 1428, 1473, 1486, 1505, 1520, 1660, 2986, 3040, 3060, 3062, 3069, 3071, 3124, 3149, 3162, 3504, 3591
Zero-point energy: 438.9 kJ/mol
Entropy at 298.15 K (vibrations below 60 cm^-1 counted as 60): 368.3 J/(mol K)
Rotational constants (GHz): 4.039, 1.334, 1.177